## Conformers (calculated, gas phase, atoms numbered as in the SMILES, hydrogens last, machine-learned potential, ±0.1 kcal/mol)

### CN(C)C#CCc1ccc(C(F)(F)F)cc1

conformer: shape | energy above the lowest (kcal/mol)
- 1: C5-C6-C7-C8 -179°; C9-C10-C11-F12 132° | 0.00
- 2: C5-C6-C7-C8 -177°; C9-C10-C11-F12 -40° | 0.12
- 3: C5-C6-C7-C8 114°; C9-C10-C11-F12 -122° | 0.77
- 4: C5-C6-C7-C8 117°; C9-C10-C11-F12 87° | 0.93
- 5: C5-C6-C7-C8 -90°; C9-C10-C11-F12 -151° | 1.00

### C=CCCSSCc1ccc([N+](=O)[O-])cc1

- 1: C1-C2-C3-C4 -113°; C2-C3-C4-S5 -179°; C3-C4-S5-S6 -164°; C4-S5-S6-C7 90°; S5-S6-C7-C8 -58° | 0.00
- 2: C1-C2-C3-C4 -117°; C2-C3-C4-S5 -177°; C3-C4-S5-S6 59°; C4-S5-S6-C7 89°; S5-S6-C7-C8 -60° | 0.29
- 3: C1-C2-C3-C4 -117°; C2-C3-C4-S5 -63°; C3-C4-S5-S6 -61°; C4-S5-S6-C7 -91°; S5-S6-C7-C8 61° | 0.77
- 4: C1-C2-C3-C4 -113°; C2-C3-C4-S5 -68°; C3-C4-S5-S6 179°; C4-S5-S6-C7 -92°; S5-S6-C7-C8 57° | 0.80
- 5: C1-C2-C3-C4 -123°; C2-C3-C4-S5 62°; C3-C4-S5-S6 58°; C4-S5-S6-C7 91°; S5-S6-C7-C8 -60° | 0.86

### O=C1C[C@H](c2ccco2)CO1

conformer: shape; energy above the lowest (kcal/mol)
- 1: C3-C4-C5-C6 122°; 0.00
- 2: C3-C4-C5-C6 2°; 0.44
- 3: C3-C4-C5-C6 -100°; 0.92
- 4: C3-C4-C5-C6 127°; 1.24

19
O=C1C[C@H](c2ccco2)CO1 conformer 1, 0.00 kcal/mol
O 3.74 0.81 -1.25
C 2.75 0.55 -0.64
C 1.37 0.24 -1.16
C 0.69 -0.46 0.02
C -0.78 -0.34 0.08
C -1.79 -1.25 0.11
C -3.01 -0.50 0.15
C -2.65 0.80 0.15
O -1.29 0.93 0.11
C 1.42 0.21 1.20
O 2.74 0.49 0.72
H 1.43 -0.36 -2.07
H 0.88 1.18 -1.39
H 0.94 -1.52 0.01
H -1.67 -2.32 0.09
H -4.01 -0.89 0.18
H -3.20 1.72 0.18
H 1.51 -0.43 2.07
H 0.93 1.14 1.47

19
O=C1C[C@H](c2ccco2)CO1 conformer 2, 0.44 kcal/mol
O 3.77 -0.29 -1.35
C 2.77 -0.25 -0.70
C 1.33 -0.28 -1.19
C 0.55 -0.64 0.07
C -0.84 -0.14 0.11
C -1.62 0.56 -0.76
C -2.88 0.76 -0.10
C -2.76 0.17 1.11
O -1.53 -0.39 1.26
C 1.45 -0.03 1.16
O 2.79 -0.14 0.65
H 1.08 0.72 -1.53
H 1.23 -0.97 -2.01
H 0.55 -1.73 0.19
H -1.34 0.88 -1.75
H -3.74 1.27 -0.49
H -3.43 0.05 1.94
H 1.21 1.02 1.31
H 1.40 -0.56 2.10

19
O=C1C[C@H](c2ccco2)CO1 conformer 3, 0.92 kcal/mol
O -3.31 0.18 0.42
C -2.29 0.44 -0.15
C -1.46 -0.45 -1.05
C -0.09 0.23 -1.06
C 0.77 -0.26 0.05
C 1.09 0.23 1.27
C 1.92 -0.77 1.90
C 2.02 -1.78 1.00
O 1.33 -1.49 -0.13
C -0.51 1.69 -0.86
O -1.69 1.65 -0.05
H -1.92 -0.44 -2.04
H -1.45 -1.48 -0.69
H 0.43 0.09 -2.01
H 0.78 1.17 1.69
H 2.36 -0.73 2.87
H 2.53 -2.72 1.01
H -0.75 2.16 -1.81
H 0.24 2.28 -0.34

19
O=C1C[C@H](c2ccco2)CO1 conformer 4, 1.24 kcal/mol
O -2.52 2.27 0.72
C -2.07 1.20 0.40
C -1.36 0.19 1.27
C -0.68 -0.75 0.27
C 0.73 -0.35 -0.01
C 1.91 -1.02 0.03
C 2.91 -0.07 -0.36
C 2.26 1.09 -0.61
O 0.92 0.94 -0.40
C -1.59 -0.59 -0.95
O -2.18 0.72 -0.86
H -0.69 0.69 1.96
H -2.12 -0.33 1.85
H -0.67 -1.78 0.61
H 2.05 -2.05 0.31
H 3.97 -0.24 -0.45
H 2.58 2.06 -0.93
H -2.39 -1.33 -0.95
H -1.05 -0.64 -1.90

### CS(=O)(=O)[C@H]1COC(=O)[C@H]1[SiH3]

- 1: C1-S2-C5-C6 -56°; 0.00
- 2: C1-S2-C5-C6 177°; 0.56
- 3: C1-S2-C5-C6 70°; 2.75
- 4: C1-S2-C5-C6 167°; 3.61
- 5: C1-S2-C5-C6 -51°; 4.55

### CNc1cc(Cc2ccccc2)c2[nH]ccc2c1

conformer: shape | energy above the lowest (kcal/mol)
- 1: C1-N2-C3-C4 167°; C4-C5-C6-C7 129°; C5-C6-C7-C8 -49° | 0.00
- 2: C1-N2-C3-C4 -26°; C4-C5-C6-C7 -129°; C5-C6-C7-C8 -135° | 0.93
- 3: C1-N2-C3-C4 24°; C4-C5-C6-C7 -127°; C5-C6-C7-C8 -134° | 0.94

### O=C1CC[C@H](C(F)(F)F)C[C@H]1C(F)(F)F

- 1: C4-C5-C6-F7 59°; C10-C11-C12-F13 -58° | 0.00
- 2: C4-C5-C6-F7 62°; C10-C11-C12-F13 68° | 2.94